Conformers, computed (isolated molecules, atoms numbered as in the SMILES, hydrogens last, ±0.1 kcal/mol):

**O=C1C[C@@H](Br)CCN1Br**

conformer: shape | ΔE (kcal/mol)
1: differs in other angles | 0.00
2: differs in other angles | 0.29
3: differs in other angles | 3.69
4: differs in other angles | 4.71

**O=C1C[C@@H](Br)CCN1Cc1ccccc1**

1: C7-N8-C9-C10 66°; N8-C9-C10-C11 62° | 0.00
2: C7-N8-C9-C10 -68°; N8-C9-C10-C11 -72° | 0.20
3: C7-N8-C9-C10 -67°; N8-C9-C10-C11 115° | 0.22
4: C7-N8-C9-C10 77°; N8-C9-C10-C11 66° | 0.31
5: C7-N8-C9-C10 74°; N8-C9-C10-C11 55° | 0.37

**O=C1C[C@@H](C(F)(F)F)CCN1C1CC1**

1: C3-C4-C5-F6 -179°; C10-N11-C12-C13 -65° | 0.00
2: C3-C4-C5-F6 -179°; C10-N11-C12-C13 130° | 0.75
3: C3-C4-C5-F6 59°; C10-N11-C12-C13 -59° | 1.29
4: C3-C4-C5-F6 -175°; C10-N11-C12-C13 33° | 1.63
5: C3-C4-C5-F6 59°; C10-N11-C12-C13 -34° | 2.57

**O=C1C[C@@H](C(F)(F)F)CCN1CO**

1: C3-C4-C5-F6 -176°; C10-N11-C12-O13 -90°; N11-C12-O13-H23 -71°; hydrogen bond O13-H···O1 2.28 Å | 0.00
2: C3-C4-C5-F6 63°; C10-N11-C12-O13 101°; N11-C12-O13-H23 69°; hydrogen bond O13-H···O1 2.27 Å | 0.48
3: C3-C4-C5-F6 -53°; C10-N11-C12-O13 -91°; N11-C12-O13-H23 -72° | 2.53
4: C3-C4-C5-F6 -180°; C10-N11-C12-O13 85°; N11-C12-O13-H23 71° | 2.63
5: C3-C4-C5-F6 -61°; C10-N11-C12-O13 -94°; N11-C12-O13-H23 -70° | 3.42